Computed positions (Å), relaxed molecules. Atoms in the order of the SMILES, hydrogens last

Positions:
C1 1.274 -1.393 -3.768
O2 0.713 -1.243 -2.479
C3 -0.053 -0.071 -2.373
C4 -0.654 -0.086 -0.967
O5 -1.213 -1.326 -0.693
C6 -1.738 0.930 -0.907
N7 -2.546 1.755 -0.938
O8 0.396 0.257 -0.105
C9 0.164 0.395 1.250
C10 1.247 0.895 1.966
C11 1.140 1.081 3.334
C12 -0.049 0.776 3.993
C13 -1.120 0.278 3.266
C14 -1.026 0.075 1.891
H15 1.947 -0.563 -3.996
H16 1.834 -2.322 -3.766
H17 0.492 -1.439 -4.531
H18 0.558 0.825 -2.497
H19 -0.865 -0.068 -3.106
H20 -0.604 -1.971 -1.074
H21 2.157 1.132 1.434
H22 1.984 1.470 3.887
H23 -0.134 0.922 5.060
H24 -2.046 0.033 3.767
H25 -1.863 -0.339 1.353

SMILES: COC[C@](O)(C#N)Oc1ccccc1

---

Positions:
C1 -0.005 3.023 -1.200
C2 -0.614 1.892 -0.434
O3 -1.703 1.876 0.067
O4 0.245 0.833 -0.384
C5 -0.263 -0.305 0.249
O6 -0.831 -1.254 -0.596
C7 0.473 -1.544 0.023
Si8 0.451 -2.944 1.262
H9 0.022 2.753 -2.255
H10 1.017 3.196 -0.874
H11 -0.609 3.913 -1.067
H12 -0.806 -0.086 1.158
H13 1.289 -1.453 -0.688
H14 0.290 -4.226 0.555
H15 -0.678 -2.721 2.180
H16 1.725 -2.953 2.008

SMILES: CC(=O)O[C@H]1O[C@@H]1[SiH3]

---

Positions:
C1 -2.131 1.188 -1.935
C2 -1.134 0.601 -1.601
C3 0.060 -0.123 -1.174
C4 0.279 -0.032 0.340
N5 -0.889 -0.519 1.021
O6 0.594 1.328 0.593
C7 1.469 -0.915 0.694
Cl8 1.866 -0.773 2.431
H9 -3.001 1.714 -2.239
H10 -0.037 -1.172 -1.451
H11 0.936 0.291 -1.673
H12 -1.681 0.070 0.797
H13 -0.750 -0.505 2.022
H14 0.828 1.403 1.524
H15 1.247 -1.961 0.504
H16 2.349 -0.596 0.146

SMILES: C#CC[C@](N)(O)CCl